Vibrations, computed (isolated molecules, harmonic)

CC(=O)O[C@@H]1CCC(=O)[C@@H](C(N)=O)C1, C9H13NO4

Harmonic vibrations (cm^-1): 30, 48, 54, 69, 72, 105, 171, 196, 233, 269, 316, 328, 373, 403, 434, 442, 473, 553, 600, 608, 633, 643, 684, 734, 759, 777, 848, 876, 893, 949, 962, 988, 1020, 1052, 1060, 1073, 1092, 1107, 1143, 1156, 1168, 1229, 1251, 1277, 1296, 1339, 1347, 1371, 1384, 1385, 1396, 1411, 1416, 1479, 1480, 1487, 1488, 1503, 1611, 1747, 1767, 1800, 3042, 3048, 3051, 3057, 3066, 3100, 3116, 3126, 3129, 3140, 3183, 3540, 3706
Zero-point energy: 6.023 eV
Entropy at 298.15 K (vibrations below 60 cm^-1 counted as 60): 496.6 J/(mol K)
Rotational constants (GHz): 1.249, 0.418, 0.353

CC(=O)O[C@@H]1CCC(=O)[C@@H](C)C1, C9H14O3

Harmonic vibrations (cm^-1): 45, 55, 74, 83, 107, 180, 211, 224, 278, 293, 333, 349, 428, 446, 488, 562, 606, 638, 646, 716, 749, 833, 857, 885, 935, 960, 970, 983, 1022, 1052, 1072, 1073, 1109, 1142, 1154, 1165, 1183, 1239, 1266, 1282, 1318, 1341, 1355, 1374, 1385, 1395, 1408, 1416, 1420, 1477, 1480, 1483, 1488, 1497, 1502, 1504, 1772, 1798, 3025, 3037, 3043, 3045, 3050, 3065, 3091, 3098, 3113, 3120, 3126, 3135, 3140, 3182
Zero-point energy: 6.037 eV
Entropy at 298.15 K (vibrations below 60 cm^-1 counted as 60): 462.1 J/(mol K)
Rotational constants (GHz): 1.828, 0.553, 0.507

CC(=O)O[C@@H]1CCC(=O)[C@@H](C=O)C1, C9H12O4

Harmonic vibrations (cm^-1): 46, 52, 63, 73, 98, 105, 180, 194, 227, 282, 328, 336, 398, 438, 475, 545, 590, 616, 641, 676, 722, 752, 830, 867, 873, 934, 957, 965, 998, 1047, 1055, 1068, 1073, 1107, 1146, 1153, 1168, 1233, 1260, 1278, 1303, 1324, 1344, 1372, 1384, 1395, 1397, 1415, 1421, 1474, 1480, 1484, 1488, 1502, 1768, 1778, 1801, 2985, 3013, 3043, 3052, 3063, 3066, 3102, 3117, 3119, 3127, 3140, 3182
Zero-point energy: 5.517 eV
Entropy at 298.15 K (vibrations below 60 cm^-1 counted as 60): 479.5 J/(mol K)
Rotational constants (GHz): 1.434, 0.481, 0.422

CC(=O)O[C@@H]1CCC(=O)[C@H](C=O)C1, C9H12O4

Harmonic vibrations (cm^-1): 41, 74, 89, 105, 113, 140, 153, 219, 226, 259, 339, 360, 436, 445, 481, 509, 591, 610, 649, 662, 734, 740, 837, 846, 889, 926, 967, 985, 994, 1017, 1047, 1072, 1088, 1108, 1116, 1167, 1211, 1252, 1260, 1275, 1290, 1315, 1353, 1378, 1380, 1395, 1399, 1411, 1420, 1464, 1481, 1484, 1489, 1497, 1754, 1786, 1804, 2954, 3038, 3039, 3050, 3059, 3065, 3100, 3105, 3118, 3123, 3145, 3179
Zero-point energy: 5.524 eV
Entropy at 298.15 K (vibrations below 60 cm^-1 counted as 60): 466.5 J/(mol K)
Rotational constants (GHz): 1.328, 0.642, 0.541